Bond dissociation enthalpies of CSc1coc(C(F)(F)F)n1, calculated (gas phase, 298.15 K, ±0.02 eV):

bond	radicals formed	bond dissociation enthalpy (eV)
C-H	CSc1[c]oc(C(F)(F)F)n1 + [H] (hydrogen atom)	5.330
C-F	CSc1coc([C](F)F)n1 + [F] (fluorine atom)	5.098
C-C	CSc1co[c]n1 + F[C](F)F	4.779
C-H	[CH2]Sc1coc(C(F)(F)F)n1 + [H] (hydrogen atom)	4.157
C-S	C[S] + FC(F)(F)c1n[c]co1	4.035
C-S	[CH3] (methyl radical) + FC(F)(F)c1nc([S])co1	2.951